Calculated enthalpies of isomers (isolated molecules, 298.15 K):

C9H10 (±0.8 kJ/mol)

isomer	relative enthalpy (kJ/mol)
C/C=C/c1ccccc1	0
C/C=C\c1ccccc1	8

C6H8O2 (±1.5 kJ/mol)

isomer	relative enthalpy (kJ/mol)
C#C[C@H](C)CC(=O)O	0
C=CCC(=O)CC=O	5
C#CCC(=O)CCO	88
COCC=C=CC=O	141
COCC#C[C@H]1CO1	262

C6H10F2O2 (±1.9 kJ/mol)

isomer	relative enthalpy (kJ/mol)
CC(=O)O[C@H](C)CC(F)F	0
CC(C)OC(=O)CC(F)F	5
CCCOC(=O)CC(F)F	22
COC(=O)CCCC(F)F	23
C[C@H](CF)OC(=O)CCF	53
O[C@@H]1C[C@H](O)[C@@H](C(F)F)C1	53
C[C@H](CCF)OC(=O)CF	65
OC[C@H]1C[C@H](C(F)F)CO1	96
CC(=O)CCOCC(F)F	108
CO[C@H](CC=O)CC(F)F	129
COC[C@H](CC=O)C(F)F	131
C=CCOCOCC(F)F	204

C7H13F (±0.8 kJ/mol)

isomer	relative enthalpy (kJ/mol)
CC(C)C/C=C/CF	0
CC(C)C/C=C\CF	7

C8H4ClNO4 (±3 kJ/mol)

isomer	relative enthalpy (kJ/mol)
O=C(Cl)C(=O)c1ccc([N+](=O)[O-])cc1	0
O=C(C(=O)[N+](=O)[O-])c1ccc(Cl)cc1	39

C5H9NO2 (±0.8 kJ/mol)

isomer	relative enthalpy (kJ/mol)
CC(=O)C[C@H]1O[C@@H]1N	0
CC(=O)C[C@H]1O[C@H]1N	5

C10H15N3OS (±3 kJ/mol)

isomer	relative enthalpy (kJ/mol)
C1CC[C@H]2Cc3nsnc3NC[C@H]2OC1	0
Cc1c(S[C@H]2CCOC2)ccnc1NN	92
C=Cc1nnc(CCN2CCCOC2)s1	140

C12H12OS (±1 kJ/mol)

isomer	relative enthalpy (kJ/mol)
CC(=O)/C=C/C=C/C=C/c1cccs1	0
CC(=O)/C=C/C=C\C=C\c1cccs1	6
CC(=O)/C=C/C=C/C=C\c1cccs1	12
CC(=O)/C=C/C=C\C=C/c1cccs1	18